## Electron affinities of radicals (computed, gas phase, 298.15 K, from a machine-learned potential, ±2 kJ/mol)

{"radical": "CC(C)C(Br)C[CH]C(=O)O", "anion": "CC(C)C(Br)C[CH-]C(=O)O", "electron_affinity_kj_per_mol": 213.0}
{"radical": "CC(C)C(Br)CCC([O])=O", "anion": "CC(C)C(Br)CCC(=O)[O-]", "electron_affinity_kj_per_mol": 354.5}